Relaxed molecules: calculated positions (Å); atoms in no particular order

atom x y z
C1 0.45 -1.05 -0.85
H2 1.02 -0.80 1.15
C3 1.76 -1.57 -1.31
H4 -2.97 0.20 0.60
C5 -0.56 2.06 1.55
H6 0.85 -3.00 -2.74
C7 -0.99 3.24 2.29
H8 -0.12 0.34 2.73
C9 -2.08 -0.09 0.04
C10 -0.89 0.67 2.03
H11 3.28 -1.07 -2.86
H12 -1.86 0.70 -0.68
C13 1.80 -2.65 -2.36
H14 0.32 2.14 0.92
H15 1.57 -0.67 -3.33
H16 -0.43 4.16 2.22
H17 2.56 -3.41 -2.27
H18 2.52 -1.62 -0.55
H19 -1.57 3.11 3.20
H20 -2.29 -1.01 -0.50
O21 -1.67 2.84 1.09
H22 -1.84 0.71 2.57
H23 -0.33 -0.96 -1.60
N24 -1.00 -0.31 0.97
C25 2.23 -1.26 -2.71
C26 0.22 -0.72 0.42

Bonds of each atom but hydrogen, with their lengths:
C1: C3 1.48, H23 1.09, C26 1.33
C3: C1 1.48, C13 1.51, H18 1.08, C25 1.51
C5: C7 1.46, C10 1.51, H14 1.09, O21 1.43
C7: C5 1.46, H16 1.08, H19 1.09, O21 1.44
C9: H4 1.09, H12 1.09, H20 1.09, N24 1.44
C10: C5 1.51, H8 1.09, H22 1.09, N24 1.45
C13: C3 1.51, H6 1.08, H17 1.08, C25 1.50
O21: C5 1.43, C7 1.44
N24: C9 1.44, C10 1.45, C26 1.40
C25: C3 1.51, H11 1.08, C13 1.50, H15 1.08
C26: C1 1.33, H2 1.09, N24 1.40

Double bond: C1=C26

SMILES: CN(/C=C/C1CC1)C[C@@H]1CO1

Atoms in the order of the SMILES: C9, N24, C26, C1, C3, C25, C13, C10, C5, C7, O21

---

atom x y z
C1 -1.88 1.12 3.21
O2 -1.10 -0.70 -1.12
C3 1.78 0.31 -3.20
H4 -0.58 1.03 -0.10
C5 0.43 -1.31 -4.34
H6 -2.62 1.78 5.07
C7 1.54 -0.47 -4.32
H8 0.23 -1.92 -5.21
C9 -0.88 -0.01 0.07
C10 0.93 0.27 -2.09
C11 -1.70 1.80 4.49
H12 -0.92 1.32 5.08
C13 -0.18 -0.57 -2.13
C14 1.16 0.07 1.29
H15 1.14 0.88 -1.23
C16 -2.17 -0.10 0.86
H17 2.88 -0.19 2.51
C18 -2.04 0.56 2.16
C19 -0.43 -1.36 -3.25
H20 2.54 -1.54 1.41
C21 2.10 -0.80 2.07
O22 0.15 -0.68 0.79
H23 -2.41 -1.16 0.99
H24 2.64 0.97 -3.17
H25 1.55 -1.33 2.85
H26 -1.29 -2.01 -3.25
H27 -2.96 0.35 0.27
H28 -1.42 2.84 4.34
H29 2.21 -0.42 -5.17
O30 1.29 1.25 1.12

Bonds of each atom but hydrogen, with their lengths:
C1: C11 1.46, C18 1.20
O2: C9 1.39, C13 1.37
C3: C7 1.39, C10 1.40, H24 1.08
C5: C7 1.39, H8 1.08, C19 1.39
C7: C3 1.39, C5 1.39, H29 1.08
C9: O2 1.39, H4 1.10, C16 1.52, O22 1.42
C10: C3 1.40, C13 1.39, H15 1.08
C11: C1 1.46, H6 1.09, H12 1.09, H28 1.09
C13: O2 1.37, C10 1.39, C19 1.39
C14: C21 1.50, O22 1.35, O30 1.20
C16: C9 1.52, C18 1.46, H23 1.09, H27 1.08
C18: C1 1.20, C16 1.46
C19: C5 1.39, C13 1.39, H26 1.08
C21: C14 1.50, H17 1.08, H20 1.08, H25 1.09
O22: C9 1.42, C14 1.35
O30: C14 1.20

Double bond: C14=O30
Triple bond: C1#C18
Aromatic bonds: C3:C7, C3:C10, C5:C7, C5:C19, C10:C13, C13:C19

SMILES: CC#CC[C@@H](OC(C)=O)Oc1ccccc1

Atoms in the order of the SMILES: C11, C1, C18, C16, C9, O22, C14, C21, O30, O2, C13, C10, C3, C7, C5, C19